Electron affinities of radicals, computed (isolated molecules, 298.15 K, machine-learned potential, ±2 kJ/mol)

| radical | anion | electron affinity (kJ/mol) |
| --- | --- | --- |
| CC(C)CC(O)C[NH] | CC(C)CC(O)C[NH-] | 137.5 |
| CC(C)CC([O])CN | CC(C)CC([O-])CN | 210.5 |
| CC(C)CC([O])Cc1ccccc1 | CC(C)CC([O-])Cc1ccccc1 | 223.7 |
| CC([O])CC=[N+]=[N-] | CC([O-])CC=[N+]=[N-] | 226.9 |
| CC(C)CC(O)[CH]S(C)(=O)=O | CC(C)CC(O)[CH-]S(C)(=O)=O | 231.9 |
| CC([O])CC(=O)N=[N+]=[N-] | CC([O-])CC(=O)N=[N+]=[N-] | 237.6 |
| CC(C)CC(O)C[S] | CC(C)CC(O)C[S-] | 238.2 |
| CC(O)[CH]C(=O)OO | CC(O)[CH-]C(=O)OO | 242.2 |
| CC(O)CC(=O)O[O] | CC(O)CC(=O)O[O-] | 245.9 |
| [CH2]S(=O)(=O)CC(O)CC(C)C | [CH2-]S(=O)(=O)CC(O)CC(C)C | 250.3 |
| CC(O)[CH]C(=O)N=[N+]=[N-] | CC(O)[CH-]C(=O)N=[N+]=[N-] | 251.3 |
| [CH2]S(=O)(=O)OCC(C)O | [CH2-]S(=O)(=O)OCC(C)O | 262.2 |
| CC([O])COS(C)(=O)=O | CC([O-])COS(C)(=O)=O | 279.4 |
| CC(C)CC([O])CS(C)(=O)=O | CC(C)CC([O-])CS(C)(=O)=O | 282.9 |